# Calculated proton affinities (isolated molecules, 298.15 K, ±2 kJ/mol)

## CC(=O)Nc1ncccc1[N+](=O)[O-]

ion formed                       atom  proton affinity (kJ/mol)
CC(=[OH+])Nc1ncccc1[N+](=O)[O-]  O     925.0

## CC(=O)NCOC(=O)C[N+](=O)[O-]

ion formed                       atom  proton affinity (kJ/mol)
CC(=[OH+])NCOC(=O)C[N+](=O)[O-]  O     881.0